Isomers, calculated (gas phase, 298.15 K)

**C9H15NO3 (±0.2 kcal/mol)**

| isomer | relative enthalpy (kcal/mol) |
| --- | --- |
| O/N=C\[C@H]1C[C@H](O)[C@H]2COCC[C@@H]21 | 2.7 |
| O/N=C\[C@H]1C[C@H](O)[C@H]2COCC[C@H]21 | 1.6 |
| O/N=C/[C@H]1C[C@H](O)[C@@H]2COCC[C@@H]21 | 0.8 |
| O/N=C/[C@H]1C[C@@H](O)[C@@H]2COCC[C@@H]21 | 0.0 |

**C8H9ClN6O3 (±0.3 kcal/mol)**

| isomer | relative enthalpy (kcal/mol) |
| --- | --- |
| C[C@H](c1nnno1)N1[C@@H](Cl)C[C@H](C#N)[C@H]1[N+](=O)[O-] | 1.0 |
| C[C@H](c1nnno1)N1[C@@H](Cl)C[C@@H](C#N)[C@@H]1[N+](=O)[O-] | 0.2 |
| C[C@H](c1nnno1)N1[C@@H](Cl)C[C@@H](C#N)[C@H]1[N+](=O)[O-] | 0.7 |
| C[C@H](c1nnno1)N1[C@@H](Cl)C[C@H](C#N)[C@@H]1[N+](=O)[O-] | 0.0 |

**C9H9NO2S (±0.2 kcal/mol)**

| isomer | relative enthalpy (kcal/mol) |
| --- | --- |
| CC(=O)[C@H]1NC(=O)[C@H]1c1cccs1 | 0.0 |
| CC(=O)[C@H]1NC(=O)[C@@H]1c1cccs1 | 0.4 |

**C7H7F3O2 (±0.2 kcal/mol)**

| isomer | relative enthalpy (kcal/mol) |
| --- | --- |
| C=C[C@H](O)/C=C\C(=O)C(F)(F)F | 1.5 |
| C=C[C@H](O)/C=C/C(=O)C(F)(F)F | 0.0 |

**C7H10N2O (±0.5 kcal/mol)**

| isomer | relative enthalpy (kcal/mol) |
| --- | --- |
| CN(C)c1ccc(C=O)[nH]1 | 31.3 |
| CCc1ccc(C(N)=O)[nH]1 | 0.0 |
| CC(=O)c1ccc(CN)[nH]1 | 15.3 |

**C12H15NO3 (±0.7 kcal/mol)**

| isomer | relative enthalpy (kcal/mol) |
| --- | --- |
| COc1ccc(COC(=N)C[C@H]2CO2)cc1 | 58.9 |
| Cc1ccc(CC(=N)OCCC(=O)O)cc1 | 0.0 |
| COC(=O)CC(=N)OCCc1ccccc1 | 13.4 |
| COC(=O)COC(=N)Cc1ccc(C)cc1 | 12.2 |

**C7H10O3S (±0.2 kcal/mol)**

| isomer | relative enthalpy (kcal/mol) |
| --- | --- |
| CC#C[C@H](C[S@](C)=O)C(=O)O | 0.1 |
| CC#C[C@H](C[S@@](C)=O)C(=O)O | 0.0 |

**C2H4BrClO (±0.2 kcal/mol)**

| isomer | relative enthalpy (kcal/mol) |
| --- | --- |
| OC[C@H](Cl)Br | 5.5 |
| ClCOCBr | 10.8 |
| O[C@H](Br)CCl | 1.0 |
| O[C@H](Cl)CBr | 0.0 |